Bonds broken and formed (computed, isolated molecules, 298.15 K, bond dissociation enthalpies in kJ/mol, machine-learned potential, ±2 kJ/mol)

CC(=O)C1CCC1C(=O)O + S → CC(=O)C1CCC1S + O=CO
Broken: C-C in CC(=O)C1CCC1C(=O)O 392.5, S-H in S 380.5
Formed: C-S in CC(=O)C1CCC1S 321.5, C-H in O=CO 411.6
ΔH = 773.0 - 733.1 = 39.9 kJ/mol